**Calculated acidities of O=C(O)C1NC1O (isolated molecules, 298.15 K, ±1.8 kJ/mol)**

ion formed: atom, deprotonation enthalpy (kJ/mol)
O=C([O-])C1NC1O: O, 1379
O=C(O)C1NC1[O-]: O, 1446
O=C(O)C1[N-]C1O: N, 1488
O=C(O)[C-]1NC1O: C, 1547